**Conformers, calculated (isolated molecules, atoms numbered as in the SMILES, hydrogens last, ±0.4 kJ/mol)**

**CC(=O)CNc1noc(Cl)n1**

conformer,shape,relative energy (kJ/mol)
1,C1-C2-C4-N5 -174°; C2-C4-N5-C6 -161°; C4-N5-C6-N7 -12°,0.0
2,C1-C2-C4-N5 165°; C2-C4-N5-C6 -71°; C4-N5-C6-N7 -18°,3.9
3,C1-C2-C4-N5 -174°; C2-C4-N5-C6 -164°; C4-N5-C6-N7 161°,6.7
4,C1-C2-C4-N5 -169°; C2-C4-N5-C6 68°; C4-N5-C6-N7 -160°,8.8

17
CC(=O)CNc1noc(Cl)n1 conformer 1, 0.0 kJ/mol
C 1.569 2.804 0.379
C 0.519 1.793 0.738
O -0.175 1.886 1.725
C 0.368 0.621 -0.207
N -0.763 -0.172 0.184
C -0.870 -1.445 -0.252
N -0.116 -1.941 -1.207
O -0.620 -3.264 -1.341
C -1.589 -3.359 -0.442
Cl -2.392 -4.839 -0.342
N -1.815 -2.308 0.266
H 2.531 2.313 0.232
H 1.646 3.550 1.163
H 1.305 3.286 -0.563
H 1.298 0.040 -0.188
H 0.261 0.992 -1.230
H -1.157 0.044 1.086

17
CC(=O)CNc1noc(Cl)n1 conformer 2, 3.9 kJ/mol
C 0.194 2.440 -1.365
C -0.275 1.025 -1.185
O -1.442 0.711 -1.159
C 0.818 -0.030 -1.040
N 0.336 -1.289 -0.528
C -0.027 -1.301 0.788
N 0.344 -0.380 1.644
O -0.202 -0.853 2.864
C -0.832 -1.976 2.550
Cl -1.614 -2.786 3.804
N -0.779 -2.329 1.313
H -0.624 3.066 -1.705
H 0.555 2.805 -0.402
H 1.028 2.489 -2.065
H 1.265 -0.188 -2.023
H 1.604 0.346 -0.385
H -0.349 -1.750 -1.105

17
CC(=O)CNc1noc(Cl)n1 conformer 3, 6.7 kJ/mol
C 2.847 1.355 0.221
C 1.447 1.351 -0.322
O 0.993 2.262 -0.977
C 0.609 0.133 0.001
N -0.642 0.213 -0.703
C -1.684 -0.568 -0.334
N -2.931 -0.322 -0.668
O -3.621 -1.434 -0.116
C -2.694 -2.167 0.473
Cl -3.205 -3.579 1.240
N -1.486 -1.722 0.398
H 3.312 2.317 0.031
H 2.839 1.148 1.291
H 3.426 0.566 -0.258
H 1.164 -0.766 -0.274
H 0.478 0.094 1.088
H -0.853 1.120 -1.091

17
CC(=O)CNc1noc(Cl)n1 conformer 4, 8.8 kJ/mol
C -1.127 0.421 -2.420
C -1.169 0.163 -0.940
O -1.714 -0.798 -0.450
C -0.469 1.195 -0.065
N -0.320 0.796 1.313
C 0.540 -0.235 1.573
N 0.499 -0.942 2.676
O 1.601 -1.821 2.519
C 2.133 -1.513 1.349
Cl 3.479 -2.401 0.859
N 1.556 -0.559 0.700
H -1.869 -0.187 -2.927
H -1.287 1.477 -2.637
H -0.134 0.160 -2.787
H 0.510 1.416 -0.486
H -1.047 2.120 -0.101
H -1.184 0.707 1.824

**CP(C)[C@H]1O[C@H]1S**

conformer,shape,relative energy (kJ/mol)
1,C1-P2-C4-O5 80°; O5-C6-S7-H16 55°,0.0
2,C1-P2-C4-O5 -37°; O5-C6-S7-H16 -95°,16.9

16
CP(C)[C@H]1O[C@H]1S conformer 1, 0.0 kJ/mol
C 0.212 -1.444 -1.489
P 0.278 -0.785 0.221
C 1.913 0.050 0.185
C -0.751 0.702 -0.061
O -2.180 0.478 -0.072
C -1.629 1.259 0.976
S -1.740 0.686 2.655
H 0.484 -0.691 -2.230
H -0.798 -1.797 -1.692
H 0.893 -2.290 -1.574
H 2.697 -0.705 0.161
H 2.039 0.640 1.092
H 2.023 0.700 -0.684
H -0.415 1.382 -0.843
H -1.874 2.313 0.924
H -1.155 -0.499 2.432

16
CP(C)[C@H]1O[C@H]1S conformer 2, 16.9 kJ/mol
C -1.001 1.516 0.535
P 0.793 1.161 0.421
C 1.036 1.045 -1.398
C 0.907 -0.637 0.826
O 0.023 -1.174 1.828
C 0.010 -1.763 0.533
S -1.423 -1.612 -0.509
H -1.590 1.084 -0.270
H -1.372 1.139 1.487
H -1.119 2.599 0.526
H 0.307 0.392 -1.877
H 0.958 2.044 -1.825
H 2.040 0.674 -1.607
H 1.945 -0.928 0.983
H 0.446 -2.754 0.506
H -1.958 -2.786 -0.159

**CP(C)[C@H]1O[C@@H]1S**

conformer,shape,relative energy (kJ/mol)
1,C1-P2-C4-O5 62°; O5-C6-S7-H16 -53°,0.0
2,C1-P2-C4-O5 -177°; O5-C6-S7-H16 87°,0.3
3,C1-P2-C4-O5 62°; O5-C6-S7-H16 -173°,4.9
4,C1-P2-C4-O5 -178°; O5-C6-S7-H16 -171°,7.6

16
CP(C)[C@H]1O[C@@H]1S conformer 1, 0.0 kJ/mol
C 0.555 1.717 1.244
P -0.853 0.645 0.749
C -0.363 -0.897 1.612
C -0.257 0.267 -0.942
O 1.004 -0.431 -1.122
C -0.197 -1.072 -1.522
S -0.454 -1.429 -3.245
H 1.509 1.221 1.070
H 0.524 2.646 0.676
H 0.462 1.966 2.300
H 0.646 -1.206 1.343
H -0.406 -0.708 2.684
H -1.068 -1.697 1.391
H -0.389 1.086 -1.646
H -0.478 -1.927 -0.917
H -0.235 -0.182 -3.676

16
CP(C)[C@H]1O[C@@H]1S conformer 2, 0.3 kJ/mol
C 0.632 1.502 1.228
P 0.517 0.903 -0.505
C -1.062 1.702 -0.995
C -0.161 -0.755 -0.132
O -0.355 -1.619 -1.267
C 0.651 -1.959 -0.327
S 0.366 -3.339 0.755
H -0.295 1.341 1.781
H 1.448 0.995 1.742
H 0.852 2.569 1.219
H -1.843 1.554 -0.249
H -0.898 2.771 -1.130
H -1.391 1.286 -1.945
H -0.967 -0.822 0.599
H 1.663 -1.856 -0.699
H 0.844 -4.273 -0.075

16
CP(C)[C@H]1O[C@@H]1S conformer 3, 4.9 kJ/mol
C 1.443 -1.710 0.435
P 1.266 -0.024 -0.270
C 0.899 0.903 1.269
C -0.429 -0.226 -0.935
O -1.522 -0.500 -0.020
C -1.517 0.731 -0.714
S -2.872 0.882 -1.875
H 2.370 -1.763 1.004
H 0.604 -1.960 1.084
H 1.502 -2.439 -0.372
H 0.745 1.958 1.051
H 0.029 0.499 1.787
H 1.769 0.826 1.921
H -0.496 -0.805 -1.850
H -1.352 1.605 -0.095
H -2.438 2.024 -2.421

16
CP(C)[C@H]1O[C@@H]1S conformer 4, 7.6 kJ/mol
C -1.414 -0.727 1.146
P -1.019 0.482 -0.181
C -1.428 -0.540 -1.651
C 0.791 0.223 -0.200
O 1.512 1.067 -1.128
C 1.703 1.281 0.253
S 3.367 0.899 0.790
H -2.495 -0.861 1.192
H -0.949 -1.698 0.970
H -1.083 -0.341 2.109
H -2.510 -0.629 -1.738
H -0.993 -1.538 -1.587
H -1.054 -0.043 -2.544
H 1.175 -0.795 -0.163
H 1.292 2.208 0.634
H 3.103 1.013 2.097

**CCNC(=O)c1cccc(S(C)(=O)=O)c1**

conformer,shape,relative energy (kJ/mol)
1,C1-C2-N3-C4 -78°; C2-N3-C4-O5 -4°; N3-C4-C6-C7 -157°; C9-C10-S11-C12 -86°,0.0
2,C1-C2-N3-C4 169°; C2-N3-C4-O5 -4°; N3-C4-C6-C7 -159°; C9-C10-S11-C12 -87°,1.7
3,C1-C2-N3-C4 79°; C2-N3-C4-O5 5°; N3-C4-C6-C7 -27°; C9-C10-S11-C12 -100°,3.8
4,C1-C2-N3-C4 -170°; C2-N3-C4-O5 1°; N3-C4-C6-C7 169°; C9-C10-S11-C12 -83°,4.0

**C[Si](C)(CCO)c1ccccc1CNCOc1cccnc1**

conformer,shape,relative energy (kJ/mol)
1,C1-Si2-C4-C5 179°; Si2-C4-C5-O6 -62°; C4-C5-O6-H33 -48°; C1-Si2-C7-C8 -22°; C11-C12-C13-N14 -53°; hydrogen bond N14-H···O6 2.10 Å,0.0
2,C1-Si2-C4-C5 0°; Si2-C4-C5-O6 74°; C4-C5-O6-H33 -28°; C1-Si2-C7-C8 147°; C11-C12-C13-N14 117°; hydrogen bond O6-H···N14 1.93 Å,3.3
3,C1-Si2-C4-C5 62°; Si2-C4-C5-O6 71°; C4-C5-O6-H33 -175°; C1-Si2-C7-C8 4°; C11-C12-C13-N14 -72°; hydrogen bond N14-H···O6 2.10 Å,3.5
4,C1-Si2-C4-C5 -75°; Si2-C4-C5-O6 -76°; C4-C5-O6-H33 66°; C1-Si2-C7-C8 12°; C11-C12-C13-N14 -97°,5.8
5,C1-Si2-C4-C5 87°; Si2-C4-C5-O6 -56°; C4-C5-O6-H33 -67°; C1-Si2-C7-C8 -1°; C11-C12-C13-N14 -25°,11.9

**C[C@H](CS)c1ccnnc1**

conformer,shape,relative energy (kJ/mol)
1,C1-C2-C3-S4 173°; C2-C3-S4-H17 67°; C1-C2-C5-C6 -122°,0.0
2,C1-C2-C3-S4 172°; C2-C3-S4-H17 65°; C1-C2-C5-C6 58°,0.3
3,C1-C2-C3-S4 -63°; C2-C3-S4-H17 -70°; C1-C2-C5-C6 -151°,2.7
4,C1-C2-C3-S4 63°; C2-C3-S4-H17 69°; C1-C2-C5-C6 58°,3.2
5,C1-C2-C3-S4 66°; C2-C3-S4-H17 -73°; C1-C2-C5-C6 -123°,3.6